Enthalpies of homolysis (computed, gas phase, 298.15 K, from a machine-learned potential, ±0.5 kcal/mol)

**C=Cc1ccc(CC)[nH]1**

| bond | radicals formed | enthalpy of homolysis (kcal/mol) |
| --- | --- | --- |
| C-C | vinyl radical, [CH]=C + CCc1cc[c][nH]1 | 125.3 |
| C-C | C=Cc1cc[c][nH]1 + ethyl radical, [CH2]C | 109.9 |
| C-C | [CH2]c1ccc(C=C)[nH]1 + methyl radical, [CH3] | 72.5 |
| C-H | [CH]=Cc1ccc(CC)[nH]1 + hydrogen atom, [H] | 110.8 |
| C-H | C=[C]c1ccc(CC)[nH]1 + hydrogen atom, [H] | 103.6 |
| C-H | C=Cc1[c]cc(CC)[nH]1 + hydrogen atom, [H] | 119.3 |
| C-H | C=Cc1c[c]c(CC)[nH]1 + hydrogen atom, [H] | 119.4 |
| C-H | C=Cc1ccc([CH]C)[nH]1 + hydrogen atom, [H] | 82.8 |
| C-H | [CH2]Cc1ccc(C=C)[nH]1 + hydrogen atom, [H] | 101.1 |
| N-H | C=CC1=CC=C(CC)[N]1 + hydrogen atom, [H] | 86.2 |

**C=Cc1ccc(Cc2ccccc2)[nH]1**

| bond | radicals formed | enthalpy of homolysis (kcal/mol) |
| --- | --- | --- |
| C-C | vinyl radical, [CH]=C + [c]1ccc(Cc2ccccc2)[nH]1 | 125.4 |
| C-C | C=Cc1cc[c][nH]1 + benzyl radical, [CH2]c1ccccc1 | 99.2 |
| C-C | [CH2]c1ccc(C=C)[nH]1 + phenyl radical, [c]1ccccc1 | 86.4 |
| C-H | [CH]=Cc1ccc(Cc2ccccc2)[nH]1 + hydrogen atom, [H] | 111.0 |
| C-H | C=[C]c1ccc(Cc2ccccc2)[nH]1 + hydrogen atom, [H] | 103.8 |
| C-H | C=Cc1[c]cc(Cc2ccccc2)[nH]1 + hydrogen atom, [H] | 119.2 |
| C-H | C=Cc1c[c]c(Cc2ccccc2)[nH]1 + hydrogen atom, [H] | 119.4 |
| C-H | C=Cc1ccc([CH]c2ccccc2)[nH]1 + hydrogen atom, [H] | 78.3 |
| C-H | C=Cc1ccc(Cc2[c]cccc2)[nH]1 + hydrogen atom, [H] | 112.7 |
| C-H | C=Cc1ccc(Cc2c[c]ccc2)[nH]1 + hydrogen atom, [H] | 112.6 |
| C-H | C=Cc1ccc(Cc2cc[c]cc2)[nH]1 + hydrogen atom, [H] | 112.9 |
| N-H | C=CC1=CC=C(Cc2ccccc2)[N]1 + hydrogen atom, [H] | 86.9 |

**C=Cc1ccc(Cl)[nH]1**

| bond | radicals formed | enthalpy of homolysis (kcal/mol) |
| --- | --- | --- |
| C-C | vinyl radical, [CH]=C + Clc1cc[c][nH]1 | 125.6 |
| C-Cl | C=Cc1cc[c][nH]1 + chlorine atom, [Cl] | 101.7 |
| C-H | [CH]=Cc1ccc(Cl)[nH]1 + hydrogen atom, [H] | 110.9 |
| C-H | C=[C]c1ccc(Cl)[nH]1 + hydrogen atom, [H] | 104.0 |
| C-H | C=Cc1[c]cc(Cl)[nH]1 + hydrogen atom, [H] | 119.6 |
| C-H | C=Cc1c[c]c(Cl)[nH]1 + hydrogen atom, [H] | 120.8 |
| N-H | C=CC1=CC=C(Cl)[N]1 + hydrogen atom, [H] | 84.0 |

**C=Cc1ccc(O)[nH]1**

| bond | radicals formed | enthalpy of homolysis (kcal/mol) |
| --- | --- | --- |
| C-C | vinyl radical, [CH]=C + Oc1cc[c][nH]1 | 126.3 |
| C-O | C=Cc1cc[c][nH]1 + hydroxyl radical, [OH] | 116.1 |
| C-H | [CH]=Cc1ccc(O)[nH]1 + hydrogen atom, [H] | 111.0 |
| C-H | C=[C]c1ccc(O)[nH]1 + hydrogen atom, [H] | 103.6 |
| C-H | C=Cc1[c]cc(O)[nH]1 + hydrogen atom, [H] | 119.4 |
| C-H | C=Cc1c[c]c(O)[nH]1 + hydrogen atom, [H] | 120.3 |
| O-H | C=Cc1ccc([O])[nH]1 + hydrogen atom, [H] | 64.3 |
| N-H | C=CC1=CC=C(O)[N]1 + hydrogen atom, [H] | 75.8 |

**C=Cc1ccc[nH]1**

| bond | radicals formed | enthalpy of homolysis (kcal/mol) |
| --- | --- | --- |
| C-C | vinyl radical, [CH]=C + [c]1ccc[nH]1 | 125.1 |
| C-H | [CH]=Cc1ccc[nH]1 + hydrogen atom, [H] | 110.8 |
| C-H | C=[C]c1ccc[nH]1 + hydrogen atom, [H] | 103.9 |
| C-H | C=Cc1[c]cc[nH]1 + hydrogen atom, [H] | 119.4 |
| C-H | C=Cc1c[c]c[nH]1 + hydrogen atom, [H] | 119.5 |
| C-H | C=Cc1cc[c][nH]1 + hydrogen atom, [H] | 119.6 |
| N-H | C=CC1=CC=C[N]1 + hydrogen atom, [H] | 88.9 |

**CC#Cc1ccc(C(C)C)[nH]1**

| bond | radicals formed | enthalpy of homolysis (kcal/mol) |
| --- | --- | --- |
| C-C | methyl radical, [CH3] + [C]#Cc1ccc(C(C)C)[nH]1 | 112.0 |
| C-C | [C]#CC + CC(C)c1cc[c][nH]1 | 147.6 |
| C-C | CC#Cc1cc[c][nH]1 + isopropyl radical, C[CH]C | 108.6 |
| C-C | CC#Cc1ccc([CH]C)[nH]1 + methyl radical, [CH3] | 73.3 |
| C-H | [CH2]C#Cc1ccc(C(C)C)[nH]1 + hydrogen atom, [H] | 86.7 |
| C-H | CC#Cc1[c]cc(C(C)C)[nH]1 + hydrogen atom, [H] | 119.8 |
| C-H | CC#Cc1c[c]c(C(C)C)[nH]1 + hydrogen atom, [H] | 119.3 |
| C-H | CC#Cc1ccc([C](C)C)[nH]1 + hydrogen atom, [H] | 82.9 |
| C-H | [CH2]C(C)c1ccc(C#CC)[nH]1 + hydrogen atom, [H] | 101.4 |
| N-H | CC#CC1=CC=C(C(C)C)[N]1 + hydrogen atom, [H] | 88.5 |